# Reaction enthalpies from bond strengths (calculated, gas phase, 298.15 K, bond dissociation enthalpies in kcal/mol, ±0.5 kcal/mol)

Cn1ccc(=O)cc1 + hydrogen chloride, Cl → chloromethane, CCl + O=c1cc[nH]cc1; broken C-N in Cn1ccc(=O)cc1 74.7, Cl-H in hydrogen chloride, Cl 103.0; formed C-Cl in chloromethane, CCl 83.6, N-H in O=c1cc[nH]cc1 91.1; ΔH 177.7 - 174.7 = 3.0 kcal/mol

N#Cn1ccc(=O)cc1 + methane, C → Cn1ccc(=O)cc1 + hydrogen cyanide, C#N; broken N-C in N#Cn1ccc(=O)cc1 94.6, C-H in methane, C 104.7; formed N-C in Cn1ccc(=O)cc1 74.7, C-H in hydrogen cyanide, C#N 126.3; ΔH 199.3 - 201.0 = -1.7 kcal/mol

O=c1cc[nH]cc1 + hydrogen chloride, Cl → O=c1ccn(Cl)cc1 + hydrogen, [H][H]; broken N-H in O=c1cc[nH]cc1 91.1, Cl-H in hydrogen chloride, Cl 103.0; formed N-Cl in O=c1ccn(Cl)cc1 42.8, H-H in hydrogen, [H][H] 104.1; ΔH 194.1 - 146.9 = 47.2 kcal/mol

O=c1ccn(F)cc1 + hydrogen sulfide, S → O=c1ccn(S)cc1 + hydrogen fluoride, F; broken N-F in O=c1ccn(F)cc1 50.3, S-H in hydrogen sulfide, S 90.9; formed N-S in O=c1ccn(S)cc1 51.9, F-H in hydrogen fluoride, F 136.3; ΔH 141.2 - 188.2 = -47.0 kcal/mol